# Computed effects of one substituent (isolated molecules, 298.15 K, machine-learned potential, ±3 kJ/mol)

## Bond dissociation enthalpy

substituent: molecule, product, bond dissociation enthalpy (kJ/mol)
mercapto: CC(=O)Oc1ccc2cc(S)oc2c1, CC(=O)Oc1[c]c2oc(S)cc2cc1 + [H], 491
amino: CC(=O)Oc1ccc2cc(N)oc2c1, CC(=O)Oc1[c]c2oc(N)cc2cc1 + [H], 483
methoxy: COc1cc2ccc(OC(C)=O)cc2o1, COc1cc2ccc(OC(C)=O)[c]c2o1 + [H], 484
aminomethyl: CC(=O)Oc1ccc2cc(CN)oc2c1, CC(=O)Oc1[c]c2oc(CN)cc2cc1 + [H], 490
acetamido: CC(=O)Nc1cc2ccc(OC(C)=O)cc2o1, CC(=O)Nc1cc2ccc(OC(C)=O)[c]c2o1 + [H], 482
tert-butyl: CC(=O)Oc1ccc2cc(C(C)(C)C)oc2c1, CC(=O)Oc1[c]c2oc(C(C)(C)C)cc2cc1 + [H], 483
formyl: CC(=O)Oc1ccc2cc(C=O)oc2c1, CC(=O)Oc1[c]c2oc(C=O)cc2cc1 + [H], 492
acetyl: CC(=O)Oc1ccc2cc(C(C)=O)oc2c1, CC(=O)Oc1[c]c2oc(C(C)=O)cc2cc1 + [H], 483

## Hydrolysis of the C(=O)-N bond with O

substituent: molecule, product, reaction enthalpy (kJ/mol)
methylsulfonyl: CN(CCl)C(=O)CS(C)(=O)=O, CNCCl + CS(=O)(=O)CC(=O)O, 22
carboxy: CN(CCl)C(=O)CC(=O)O, CNCCl + O=C(O)CC(=O)O, 16
benzyl: CN(CCl)C(=O)CCc1ccccc1, CNCCl + O=C(O)CCc1ccccc1, 10
methoxycarbonyl: COC(=O)CC(=O)N(C)CCl, CNCCl + COC(=O)CC(=O)O, 12
amino: CN(CCl)C(=O)CN, CNCCl + NCC(=O)O, 9
aminomethyl: CN(CCl)C(=O)CCN, CNCCl + NCCC(=O)O, 11
acetyl: CC(=O)CC(=O)N(C)CCl, CC(=O)CC(=O)O + CNCCl, 17
methylsulfinyl: CN(CCl)C(=O)CS(C)=O, CNCCl + CS(=O)CC(=O)O, 14